A relaxed molecule, computed positions (Å). Atoms in the order of the SMILES, hydrogens last

[N-]=[N+]=N/C=C\CCl

atom x y z
N1 3.53 1.09 0.40
N2 2.46 0.79 0.17
N3 1.32 0.52 -0.21
C4 0.51 -0.15 0.73
C5 -0.74 -0.51 0.43
C6 -1.39 -0.25 -0.88
Cl7 -2.81 0.82 -0.67
H8 0.94 -0.36 1.70
H9 -1.32 -1.02 1.20
H10 -0.72 0.24 -1.56
H11 -1.77 -1.16 -1.32

Angles: N1–N2–N3 173°, N2–N3–C4 115°, N3–C4–C5 121°, C4–C5–C6 124°, C5–C6–Cl7 110°

C4=C5 Z: N3 and C6 on the same side